Calculated torsional energies of COCc1cc(F)n[nH]1 (isolated molecules, the rest relaxed at each angle, atoms numbered as in the SMILES, hydrogens last, ±0.004 eV)

| O2-C3-C4-C5 angle (degrees) | energy (eV) |
| --- | --- |
| -150 | 0.007 |
| -120 | 0.042 |
| -90 | 0.071 |
| -60 | 0.092 |
| -30 | 0.102 |
| 0 | 0.108 |
| 30 | 0.102 |
| 60 | 0.092 |
| 90 | 0.071 |
| 120 | 0.042 |
| 150 | 0.007 |
| 180 | 0.000 |